## Isomers (calculated, gas phase, 298.15 K)

### C12H10N4O (±0.03 eV)

isomer,ΔH relative to the lowest isomer listed (eV)
c1ccc2cc(NCc3nnno3)ccc2c1,0.000
CC(=O)c1nccnc1/C=C/c1ccnnc1,0.022
N#CN1C[C@H](/C=N/O)c2c1ccc1[nH]ccc21,0.162
c1cnc2cc(CNc3cnon3)ccc2c1,0.406
C[C@H](C#Cc1cncnc1)Oc1cncnc1,0.718
ON(C#Cc1ccnc2cnncc12)C1CC1,3.624

### C9H13NO (±0.009 eV)

isomer,ΔH relative to the lowest isomer listed (eV)
C#C[C@H]1CCC[C@H](C(N)=O)C1,0.000
C#C[C@H]1CCC[C@@H](C(N)=O)C1,0.018